## Conformers, computed (isolated molecules, atoms numbered as in the SMILES, hydrogens last, machine-learned potential, ±0.1 kcal/mol)

### C=C[C@H](S/C=C/C(=O)OC)S(C)(=O)=O

| conformer | shape | ΔE (kcal/mol) |
| --- | --- | --- |
| 1 | C1-C2-C3-S4 -1°; C2-C3-S4-C5 161°; C3-S4-C5-C6 179°; C5-C6-C7-O8 -3°; C6-C7-O9-C10 -180° | 0.00 |
| 2 | C1-C2-C3-S4 -1°; C2-C3-S4-C5 160°; C3-S4-C5-C6 -165°; C5-C6-C7-O8 179°; C6-C7-O9-C10 180° | 0.16 |
| 3 | C1-C2-C3-S4 -123°; C2-C3-S4-C5 162°; C3-S4-C5-C6 175°; C5-C6-C7-O8 -4°; C6-C7-O9-C10 -179° | 0.85 |
| 4 | C1-C2-C3-S4 -142°; C2-C3-S4-C5 164°; C3-S4-C5-C6 -174°; C5-C6-C7-O8 -3°; C6-C7-O9-C10 -180° | 1.03 |
| 5 | C1-C2-C3-S4 -143°; C2-C3-S4-C5 165°; C3-S4-C5-C6 -174°; C5-C6-C7-O8 177°; C6-C7-O9-C10 179° | 1.17 |

### C=C[C@H](S/C=C\C(=O)OC)S(C)(=O)=O

| conformer | shape | ΔE (kcal/mol) |
| --- | --- | --- |
| 1 | C1-C2-C3-S4 -1°; C2-C3-S4-C5 162°; C3-S4-C5-C6 -179°; C5-C6-C7-O8 0°; C6-C7-O9-C10 180° | 0.00 |
| 2 | C1-C2-C3-S4 114°; C2-C3-S4-C5 -58°; C3-S4-C5-C6 -179°; C5-C6-C7-O8 -1°; C6-C7-O9-C10 -180° | 1.41 |
| 3 | C1-C2-C3-S4 -3°; C2-C3-S4-C5 161°; C3-S4-C5-C6 -179°; C5-C6-C7-O8 180°; C6-C7-O9-C10 180° | 2.30 |
| 4 | C1-C2-C3-S4 -121°; C2-C3-S4-C5 72°; C3-S4-C5-C6 176°; C5-C6-C7-O8 1°; C6-C7-O9-C10 -180° | 2.61 |
| 5 | C1-C2-C3-S4 -120°; C2-C3-S4-C5 70°; C3-S4-C5-C6 179°; C5-C6-C7-O8 0°; C6-C7-O9-C10 -180° | 3.88 |

### C=C[C@H](S/C=C/C(=O)OC)[N+](=O)[O-]

| conformer | shape | ΔE (kcal/mol) |
| --- | --- | --- |
| 1 | C1-C2-C3-S4 -119°; C2-C3-S4-C5 170°; C3-S4-C5-C6 171°; C5-C6-C7-O8 0°; C6-C7-O9-C10 -180° | 0.00 |
| 2 | C1-C2-C3-S4 -117°; C2-C3-S4-C5 -52°; C3-S4-C5-C6 163°; C5-C6-C7-O8 3°; C6-C7-O9-C10 180° | 0.21 |
| 3 | C1-C2-C3-S4 -118°; C2-C3-S4-C5 174°; C3-S4-C5-C6 178°; C5-C6-C7-O8 180°; C6-C7-O9-C10 179° | 0.49 |
| 4 | C1-C2-C3-S4 -117°; C2-C3-S4-C5 -51°; C3-S4-C5-C6 156°; C5-C6-C7-O8 180°; C6-C7-O9-C10 180° | 0.62 |

### C=C[C@H](S/C=C\C(=O)OC)[N+](=O)[O-]

| conformer | shape | ΔE (kcal/mol) |
| --- | --- | --- |
| 1 | C1-C2-C3-S4 121°; C2-C3-S4-C5 -50°; C3-S4-C5-C6 180°; C5-C6-C7-O8 -1°; C6-C7-O9-C10 -180° | 0.00 |
| 2 | C1-C2-C3-S4 -115°; C2-C3-S4-C5 -58°; C3-S4-C5-C6 176°; C5-C6-C7-O8 1°; C6-C7-O9-C10 -180° | 0.34 |
| 3 | C1-C2-C3-S4 -27°; C2-C3-S4-C5 165°; C3-S4-C5-C6 -179°; C5-C6-C7-O8 1°; C6-C7-O9-C10 180° | 0.85 |
| 4 | C1-C2-C3-S4 -121°; C2-C3-S4-C5 74°; C3-S4-C5-C6 178°; C5-C6-C7-O8 1°; C6-C7-O9-C10 -180° | 1.92 |